# Bond dissociation enthalpies (computed, gas phase, 298.15 K, machine-learned potential, ±0.5 kcal/mol)

## C=C(C)C=CC(C=O)c1ccc(C)cc1

bond: radicals formed, bond dissociation enthalpy (kcal/mol)
- C-C: C=C(C)C=C[CH]c1ccc(C)cc1 + [CH]=O, 56.7
- C-H: C=C(C)C=C[C](C=O)c1ccc(C)cc1 + [H], 71.4
- C-C: C=C(C)C=C[CH]C=O + Cc1cc[c]cc1, 77.8
- C-C: [CH]=CC(=C)C + Cc1ccc([CH]C=O)cc1, 82.1
- C-H: C=C(C)C=CC([C]=O)c1ccc(C)cc1 + [H], 89.1
- C-H: [CH2]c1ccc(C(C=O)C=CC(=C)C)cc1 + [H], 89.4
- C-H: [CH2]C(=C)C=CC(C=O)c1ccc(C)cc1 + [H], 91.0
- C-C: C=[C]C=CC(C=O)c1ccc(C)cc1 + [CH3], 91.5
- C-H: C=C(C)[C]=CC(C=O)c1ccc(C)cc1 + [H], 103.1
- C-C: C=C(C)C=CC(C=O)c1cc[c]cc1 + [CH3], 103.2
- C-H: C=C(C)C=[C]C(C=O)c1ccc(C)cc1 + [H], 108.4
- C-H: C=C(C)C=CC(C=O)c1c[c]c(C)cc1 + [H], 112.2
- C-H: C=C(C)C=CC(C=O)c1[c]cc(C)cc1 + [H], 112.3
- C-H: [CH]=C(C)C=CC(C=O)c1ccc(C)cc1 + [H], 112.4
- C-C: C=[C]C + [CH]=CC(C=O)c1ccc(C)cc1, 114.2

## C=CC(Br)C=O

- C-Br: C=C[CH]C=O + [Br], 49.0
- C-C: C=C[CH]Br + [CH]=O, 66.7
- C-H: C=C[C](Br)C=O + [H], 77.9
- C-H: C=CC(Br)[C]=O + [H], 91.4
- C-C: [CH]=C + O=C[CH]Br, 91.4
- C-H: C=[C]C(Br)C=O + [H], 107.0
- C-H: [CH]=CC(Br)C=O + [H], 111.7

## C=CC(C#CC)C=O

- C-C: C=C[CH]C#CC + [CH]=O, 60.1
- C-H: C=C[C](C#CC)C=O + [H], 71.1
- C-C: [CH]=C + CC#C[CH]C=O, 81.2
- C-H: C=CC([C]=O)C#CC + [H], 90.7
- C-H: [CH2]C#CC(C=C)C=O + [H], 91.4
- C-C: C=C[CH]C=O + [C]#CC, 102.7
- C-H: C=[C]C(C#CC)C=O + [H], 110.1
- C-H: [CH]=CC(C#CC)C=O + [H], 112.1
- C-C: [C]#CC(C=C)C=O + [CH3], 126.4

## C=CC(C#N)C=O

- C-C: C=C[CH]C#N + [CH]=O, 60.7
- C-H: C=C[C](C#N)C=O + [H], 74.6
- C-C: [CH]=C + N#C[CH]C=O, 87.5
- C-H: C=CC([C]=O)C#N + [H], 91.0
- C-C: C=C[CH]C=O + [C]#N, 96.4
- C-H: C=[C]C(C#N)C=O + [H], 111.0
- C-H: [CH]=CC(C#N)C=O + [H], 112.4

## C=CC(C=C)C=O

- C-C: C=C[CH]C=C + [CH]=O, 56.7
- C-H: C=C[C](C=C)C=O + [H], 72.6
- C-C: [CH]=C + C=C[CH]C=O, 78.5
- C-H: C=CC([C]=O)C=C + [H], 88.7
- C-H: C=[C]C(C=C)C=O + [H], 108.0
- C-H: [CH]=CC(C=C)C=O + [H], 111.0

## C=CC(C=O)C(=C)C

- C-C: C=C[CH]C(=C)C + [CH]=O, 58.3
- C-H: C=C[C](C=O)C(=C)C + [H], 76.8
- C-C: C=C[CH]C=O + C=[C]C, 76.9
- C-C: [CH]=C + C=C(C)[CH]C=O, 80.5
- C-H: [CH2]C(=C)C(C=C)C=O + [H], 88.6
- C-H: C=CC([C]=O)C(=C)C + [H], 89.0
- C-C: C=[C]C(C=C)C=O + [CH3], 99.8
- C-H: C=[C]C(C=O)C(=C)C + [H], 107.9
- C-H: [CH]=CC(C=O)C(=C)C + [H], 111.1
- C-H: [CH]=C(C)C(C=C)C=O + [H], 112.0

## C=CC(C=O)C(=O)O

- C-C: C=C[CH]C(=O)O + [CH]=O, 61.4
- C-C: C=C[CH]C=O + O=[C]O, 69.1
- C-H: C=C[C](C=O)C(=O)O + [H], 77.4
- C-C: [CH]=C + O=C[CH]C(=O)O, 89.7
- C-H: C=CC([C]=O)C(=O)O + [H], 90.3
- C-O: C=CC([C]=O)C=O + [OH], 109.5
- C-H: C=[C]C(C=O)C(=O)O + [H], 109.6
- O-H: C=CC(C=O)C([O])=O + [H], 111.2
- C-H: [CH]=CC(C=O)C(=O)O + [H], 112.3

## C=CC(C=O)C(C)C

- C-C: C=C[CH]C=O + C[CH]C, 67.2
- C-C: C=C[CH]C(C)C + [CH]=O, 68.1
- C-H: C=C[C](C=O)C(C)C + [H], 79.7
- C-C: C=CC([CH]C)C=O + [CH3], 88.3
- C-H: C=CC([C]=O)C(C)C + [H], 88.9
- C-C: [CH]=C + CC(C)[CH]C=O, 89.9
- C-H: C=CC(C=O)[C](C)C + [H], 97.0
- C-H: [CH2]C(C)C(C=C)C=O + [H], 101.7
- C-H: C=[C]C(C=O)C(C)C + [H], 108.4
- C-H: [CH]=CC(C=O)C(C)C + [H], 111.2